# Computed vibrations (isolated molecules, harmonic)

## CC(C)(C)N(C(=O)O)C1CC1, C8H15NO2

Vibrational wavenumbers, cm⁻¹: 26, 100, 127, 158, 209, 231, 245, 254, 302, 323, 360, 376, 395, 415, 443, 477, 558, 569, 599, 698, 779, 795, 826, 848, 922, 940, 947, 961, 967, 1039, 1058, 1062, 1074, 1086, 1094, 1141, 1206, 1212, 1232, 1249, 1267, 1272, 1322, 1399, 1404, 1407, 1432, 1452, 1469, 1479, 1494, 1501, 1505, 1515, 1519, 1534, 1774, 3037, 3040, 3054, 3106, 3109, 3126, 3130, 3148, 3151, 3159, 3162, 3164, 3240, 3259, 3800
Zero-point energy: 6.183 eV
Entropy at 298.15 K (vibrations below 60 cm^-1 counted as 60): 436.6 J/(mol K)
Rotational constants (GHz): 1.350, 1.138, 0.747

## CC(C)(C)N(CO)C(=O)O, C6H13NO3

Vibrational wavenumbers, cm⁻¹: 58, 79, 98, 151, 229, 240, 260, 311, 350, 380, 387, 392, 422, 430, 476, 517, 542, 567, 658, 731, 796, 844, 942, 950, 961, 970, 1040, 1055, 1064, 1091, 1190, 1205, 1246, 1271, 1305, 1318, 1400, 1403, 1408, 1428, 1435, 1458, 1483, 1501, 1505, 1507, 1522, 1530, 1546, 1793, 3040, 3041, 3046, 3111, 3116, 3121, 3124, 3131, 3150, 3164, 3195, 3806, 3824
Zero-point energy: 5.413 eV
Entropy at 298.15 K (vibrations below 60 cm^-1 counted as 60): 427.4 J/(mol K)
Rotational constants (GHz): 1.615, 1.299, 0.898

## CC(C)(C)N(Cl)C(=O)O, C5H10ClNO2

Vibrational wavenumbers, cm⁻¹: 55, 90, 151, 194, 254, 260, 278, 300, 319, 358, 398, 429, 459, 496, 544, 550, 683, 779, 824, 945, 949, 972, 987, 1033, 1061, 1087, 1219, 1237, 1274, 1290, 1402, 1405, 1432, 1437, 1480, 1494, 1502, 1505, 1514, 1534, 1780, 3040, 3049, 3054, 3115, 3120, 3132, 3140, 3146, 3184, 3804
Zero-point energy: 4.199 eV
Entropy at 298.15 K (vibrations below 60 cm^-1 counted as 60): 410.7 J/(mol K)
Rotational constants (GHz): 1.725, 1.358, 0.916

## CC(C)(C)N(OC(F)(F)F)C(=O)O, C6H10F3NO3

Vibrational wavenumbers, cm⁻¹: 42, 48, 68, 126, 140, 193, 239, 249, 258, 284, 303, 331, 371, 385, 407, 427, 479, 495, 547, 558, 591, 639, 668, 691, 766, 803, 843, 911, 946, 953, 975, 1020, 1055, 1066, 1105, 1200, 1228, 1244, 1264, 1281, 1297, 1304, 1405, 1408, 1435, 1437, 1482, 1498, 1503, 1508, 1516, 1535, 1805, 3042, 3051, 3061, 3120, 3122, 3132, 3139, 3156, 3182, 3793
Zero-point energy: 4.720 eV
Entropy at 298.15 K (vibrations below 60 cm^-1 counted as 60): 472.8 J/(mol K)
Rotational constants (GHz): 1.127, 0.694, 0.528

## CC(C)(C)N(Oc1ccccc1)C(=O)O, C11H15NO3

Vibrational wavenumbers, cm⁻¹: 34, 42, 48, 87, 103, 183, 204, 227, 240, 260, 283, 298, 353, 378, 394, 402, 417, 439, 478, 516, 552, 555, 594, 620, 658, 702, 754, 763, 791, 825, 837, 858, 907, 945, 951, 972, 980, 998, 1016, 1038, 1043, 1058, 1068, 1097, 1126, 1170, 1180, 1215, 1244, 1256, 1280, 1296, 1332, 1348, 1401, 1404, 1430, 1446, 1480, 1492, 1496, 1501, 1506, 1512, 1525, 1534, 1644, 1649, 1790, 3040, 3045, 3050, 3115, 3118, 3128, 3133, 3143, 3173, 3185, 3192, 3204, 3212, 3226, 3803
Zero-point energy: 6.757 eV
Entropy at 298.15 K (vibrations below 60 cm^-1 counted as 60): 501.3 J/(mol K)
Rotational constants (GHz): 1.081, 0.412, 0.369

## CC(C)(C)N(S)C(=O)O, C5H11NO2S

Vibrational wavenumbers, cm⁻¹: 43, 95, 153, 216, 247, 258, 291, 319, 336, 369, 383, 402, 431, 460, 507, 552, 622, 708, 783, 830, 942, 946, 970, 973, 1023, 1037, 1060, 1099, 1218, 1234, 1270, 1292, 1393, 1401, 1405, 1432, 1479, 1490, 1499, 1504, 1517, 1533, 1816, 2589, 3036, 3045, 3049, 3107, 3115, 3128, 3134, 3155, 3178, 3673
Zero-point energy: 4.448 eV
Entropy at 298.15 K (vibrations below 60 cm^-1 counted as 60): 411.8 J/(mol K)
Rotational constants (GHz): 1.715, 1.349, 0.914